# Computed geometry (isolated molecules, Å, at the energy minimum)

## CS(=O)(=O)c1cc(Br)ccc1C#N, C8H6BrNO2S

19
CS(=O)(=O)c1cc(Br)ccc1C#N
C 1.21 1.44 1.92
S 0.31 1.86 0.47
O 1.19 2.56 -0.42
O -0.94 2.44 0.86
C -0.04 0.29 -0.29
C 0.53 0.04 -1.53
C 0.23 -1.14 -2.19
Br 1.01 -1.48 -3.87
C -0.62 -2.08 -1.63
C -1.19 -1.83 -0.39
C -0.91 -0.65 0.29
C -1.50 -0.45 1.58
N -1.95 -0.35 2.65
H 2.12 0.91 1.63
H 1.46 2.39 2.39
H 0.59 0.84 2.58
H 1.19 0.78 -1.96
H -0.85 -3.00 -2.16
H -1.86 -2.55 0.06

Rotational constants (GHz): 1.000, 0.298, 0.242

## CC/C=C/C=N/[SiH3], C5H11NSi

18
CC/C=C/C=N/[SiH3]
C 0.11 -3.26 0.69
C 0.19 -2.39 -0.56
C 0.46 -0.96 -0.22
C -0.35 0.07 -0.50
C -0.02 1.44 -0.12
N -0.78 2.43 -0.38
Si -0.37 4.05 0.08
H -0.70 -2.93 1.34
H -0.06 -4.30 0.43
H 1.04 -3.20 1.26
H -0.74 -2.45 -1.13
H 0.99 -2.76 -1.20
H 1.39 -0.75 0.31
H -1.29 -0.08 -1.03
H 0.94 1.55 0.42
H 0.92 4.11 0.81
H -1.44 4.57 0.94
H -0.28 4.87 -1.14

Rotational constants (GHz): 11.830, 0.595, 0.588

## CC/C=C\C=N/[SiH3], C5H11NSi

18
CC/C=C\C=N/[SiH3]
C 1.31 1.31 2.46
C -0.04 1.02 1.81
C -0.07 -0.34 1.19
C -0.27 -0.66 -0.10
C -0.52 0.30 -1.17
N -0.71 0.03 -2.40
Si -0.72 -1.47 -3.26
H 1.31 2.27 2.96
H 2.10 1.32 1.70
H 1.56 0.54 3.19
H -0.28 1.80 1.09
H -0.82 1.06 2.58
H 0.12 -1.16 1.88
H -0.24 -1.70 -0.38
H -0.56 1.35 -0.88
H -0.50 -2.70 -2.47
H 0.35 -1.39 -4.28
H -2.03 -1.57 -3.93

Rotational constants (GHz): 7.768, 0.734, 0.708

## CC/C=C\C=N\[SiH3], C5H11NSi

18
CC/C=C\C=N\[SiH3]
C 0.75 2.63 -1.18
C 0.15 1.26 -1.48
C -1.09 1.02 -0.69
C -1.32 0.06 0.22
C -0.38 -0.98 0.61
N -0.68 -1.87 1.48
Si 0.43 -3.12 1.94
H 1.04 2.70 -0.13
H 0.02 3.42 -1.37
H 1.63 2.82 -1.79
H 0.89 0.49 -1.30
H -0.10 1.21 -2.54
H -1.89 1.74 -0.86
H -2.28 0.02 0.73
H 0.60 -0.97 0.12
H 1.73 -2.98 1.23
H 0.66 -3.03 3.39
H -0.17 -4.42 1.62

Rotational constants (GHz): 5.890, 0.739, 0.685

## CP(C)[C@@H]1C=C[C@H](CCl)C=C1, C9H14ClP

25
CP(C)[C@@H]1C=C[C@H](CCl)C=C1
C 0.66 1.33 1.45
P 1.03 1.98 -0.22
C -0.34 3.19 -0.39
C 0.38 0.58 -1.29
C -1.01 0.14 -0.98
C -1.32 -1.06 -0.48
C -0.30 -2.13 -0.21
C -0.20 -2.45 1.28
Cl -1.74 -3.10 1.93
C 1.06 -1.75 -0.71
C 1.36 -0.55 -1.20
H -0.37 1.01 1.56
H 0.87 2.12 2.18
H 1.33 0.50 1.67
H -0.10 4.07 0.21
H -1.30 2.79 -0.05
H -0.43 3.50 -1.43
H 0.42 1.01 -2.30
H -1.81 0.85 -1.16
H -2.35 -1.30 -0.27
H -0.62 -3.06 -0.70
H 0.03 -1.56 1.86
H 0.55 -3.21 1.46
H 1.83 -2.52 -0.67
H 2.37 -0.35 -1.55

Rotational constants (GHz): 1.515, 0.452, 0.420

## CP(C)[C@@H]1C=C[C@@H](CCl)C=C1, C9H14ClP

25
CP(C)[C@@H]1C=C[C@@H](CCl)C=C1
C 2.22 -0.54 0.64
P 1.11 -0.41 2.09
C 0.78 -2.20 2.38
C -0.49 0.11 1.25
C -0.92 -0.79 0.14
C -0.88 -0.44 -1.15
C -0.47 0.93 -1.62
C -1.50 1.51 -2.59
Cl -1.62 0.56 -4.09
C -0.28 1.88 -0.48
C -0.32 1.52 0.80
H 1.79 -1.16 -0.15
H 3.17 -0.97 0.96
H 2.42 0.46 0.25
H -0.07 -2.31 3.05
H 1.65 -2.64 2.87
H 0.58 -2.74 1.46
H -1.22 0.07 2.06
H -1.26 -1.78 0.40
H -1.18 -1.14 -1.91
H 0.47 0.85 -2.18
H -2.48 1.52 -2.14
H -1.22 2.52 -2.88
H -0.11 2.92 -0.74
H -0.17 2.27 1.57

Rotational constants (GHz): 1.944, 0.384, 0.364